Reaction thermochemistry (computed, isolated molecules, 298.15 K, ±0.03 eV)

| reaction | ΔH (eV) |
| --- | --- |
| CC#CCC(N)C#N + C = C#N + CC#CCC(C)N | 0.292 |
| CC#CCC(N)C#N + ClCl = N#CC(N)CC#CCCl + Cl | -1.043 |
| CC#CCC(N)C#N + O = CC#CCC(N)C(N)=O | -0.921 |
| CC#CCC(N)C#N + [H][H] = CC=CCC(N)C#N | -1.711 |
| CC(=O)C(C)(N)C#N + C#N = CC(N)(C#N)C(C)(O)C#N | -0.560 |
| CC(=O)C(C)(N)C#N + O = CC(=O)C(C)(N)C(N)=O | -1.037 |
| CC(=O)C(C)(N)C#N + [H][H] = CC(O)C(C)(N)C#N | -0.820 |
| CC(=O)C(C)(N)C#N + CN = CN=C(C)C(C)(N)C#N + O | -0.075 |
| CC(=O)CC(C)(N)C#N + C = C#N + CC(=O)CC(C)(C)N | 0.330 |
| CC(=O)CC(C)(N)C#N + O = CC(=O)CC(C)(N)C(N)=O | -0.979 |
| CC(=O)CC(C)(N)C#N + [H][H] = CC(O)CC(C)(N)C#N | -0.608 |
| CC(=O)CC(C)(N)C#N + C#N = CC(N)(C#N)CC(C)(O)C#N | -0.441 |
| CC(=O)NC(C)(N)C#N + ClCl = CC(N)(C#N)NC(=O)CCl + Cl | -1.157 |
| CC(=O)NC(C)(N)C#N + C = CC#N + CC(=O)NC(C)N | -0.063 |
| CC(=O)NC(C)(N)C#N + O = CC(=O)O + CC(N)(N)C#N | 0.089 |
| CC(=O)NC(C)(N)C#N + O = CC(=O)NC(C)(N)C(N)=O | -1.179 |
| CC(=O)OCC(N)C#N + C = CCOC(C)=O + N#CCN | 0.162 |
| CC(=O)OCC(N)C#N + O = CC(=O)OCC(N)C(N)=O | -0.946 |
| CC(=O)OCC(N)C#N + ClCl = CC(=O)OCC(N)(Cl)C#N + Cl | -1.208 |
| CC(=O)OCC(N)C#N + ClCl = N#CC(N)COC(=O)CCl + Cl | -0.978 |
| CC(C)(C)C(C)(N)C#N + O = CC(C)(C)C(C)(N)C(N)=O | -0.748 |
| CC(C)(C)C(C)(N)C#N + C = CC + CC(C)C(C)(N)C#N | 0.167 |
| CC(C)(C)C(C)(N)C#N + ClCl = CC(N)(C#N)C(C)(C)CCl + Cl | -1.179 |
| CC(C)(C)C(C)(N)C#N + ClCl = CC(C)(C)C(N)(C#N)CCl + Cl | -1.148 |